# Computed electron affinities of radicals (gas phase, 298.15 K, ±2 kJ/mol)

radical: anion, electron affinity (kJ/mol)
C=CCO[CH]S(C)(=O)=O: C=CCO[CH-]S(C)(=O)=O, 181.6
[CH2]S(=O)(=O)COCC=C: C=CCOCS([CH2-])(=O)=O, 227.2